# Computed bond strengths (gas phase, 298.15 K, ±0.02 eV)

## CC(=O)NC1CCCS1

bond  radicals formed                           bond dissociation enthalpy (eV)
N-H   CC(=O)[N]C1CCCS1 + [H] (hydrogen atom)    4.553
C-H   CC(=O)NC1[CH]CCS1 + [H] (hydrogen atom)   4.358
C-H   CC(=O)NC1C[CH]CS1 + [H] (hydrogen atom)   4.298
C-H   [CH2]C(=O)NC1CCCS1 + [H] (hydrogen atom)  4.268
C-N   C[C]=O (acetyl radical) + [NH]C1CCCS1     4.103
C-H   CC(=O)NC1CC[CH]S1 + [H] (hydrogen atom)   4.011
C-H   CC(=O)N[C]1CCCS1 + [H] (hydrogen atom)    3.980
C-N   CC([NH])=O + [CH]1CCCS1                   3.862
C-C   [CH3] (methyl radical) + O=[C]NC1CCCS1    3.827

## CC(=O)NC1CCNCO1

bond  radicals formed                            bond dissociation enthalpy (eV)
N-H   CC(=O)[N]C1CCNCO1 + [H] (hydrogen atom)    4.550
C-H   CC(=O)NC1[CH]CNCO1 + [H] (hydrogen atom)   4.197
N-H   CC(=O)NC1CC[N]CO1 + [H] (hydrogen atom)    4.096
C-H   [CH2]C(=O)NC1CCNCO1 + [H] (hydrogen atom)  4.073
C-N   CC([NH])=O + [CH]1CCNCO1                   3.965
C-H   CC(=O)NC1C[CH]NCO1 + [H] (hydrogen atom)   3.942
C-H   CC(=O)NC1CCN[CH]O1 + [H] (hydrogen atom)   3.931
C-N   C[C]=O (acetyl radical) + [NH]C1CCNCO1     3.918
C-H   CC(=O)N[C]1CCNCO1 + [H] (hydrogen atom)    3.838
C-C   [CH3] (methyl radical) + O=[C]NC1CCNCO1    3.648

## CC(=O)NC1CCNc2nc3ccccc3nc2C1

bond  radicals formed                                         bond dissociation enthalpy (eV)
C-H   CC(=O)NC1CCNc2nc3[c]cccc3nc2C1 + [H] (hydrogen atom)    4.946
C-H   CC(=O)NC1CCNc2nc3ccc[c]c3nc2C1 + [H] (hydrogen atom)    4.905
C-H   CC(=O)NC1CCNc2nc3c[c]ccc3nc2C1 + [H] (hydrogen atom)    4.869
C-H   CC(=O)NC1CCNc2nc3cc[c]cc3nc2C1 + [H] (hydrogen atom)    4.850
N-H   CC(=O)[N]C1CCNc2nc3ccccc3nc2C1 + [H] (hydrogen atom)    4.652
C-H   CC(=O)NC1[CH]CNc2nc3ccccc3nc2C1 + [H] (hydrogen atom)   4.304
C-H   [CH2]C(=O)NC1CCNc2nc3ccccc3nc2C1 + [H] (hydrogen atom)  4.267
N-H   CC(=O)NC1CC[N]c2nc3ccccc3nc2C1 + [H] (hydrogen atom)    4.263
C-N   C[C]=O (acetyl radical) + [NH]C1CCNc2nc3ccccc3nc2C1     4.167
C-N   CC([NH])=O + [CH]1CCNc2nc3ccccc3nc2C1                   4.135
C-H   CC(=O)N[C]1CCNc2nc3ccccc3nc2C1 + [H] (hydrogen atom)    4.013
C-H   CC(=O)NC1C[CH]Nc2nc3ccccc3nc2C1 + [H] (hydrogen atom)   3.977
C-H   CC(=O)NC1[CH]c2nc3ccccc3nc2NCC1 + [H] (hydrogen atom)   3.889
C-C   [CH3] (methyl radical) + O=[C]NC1CCNc2nc3ccccc3nc2C1    3.834

## CC(=O)NC1CCOC(NNCCO)C1

bond  radicals formed                                      bond dissociation enthalpy (eV)
N-H   CC(=O)[N]C1CCOC(NNCCO)C1 + [H] (hydrogen atom)       4.660
O-H   CC(=O)NC1CCOC(NNCC[O])C1 + [H] (hydrogen atom)       4.586
C-H   CC(=O)NC1[CH]COC(NNCCO)C1 + [H] (hydrogen atom)      4.411
C-H   CC(=O)NC1[CH]C(NNCCO)OCC1 + [H] (hydrogen atom)      4.378
C-H   [CH2]C(=O)NC1CCOC(NNCCO)C1 + [H] (hydrogen atom)     4.269
C-H   CC(=O)NC1C[CH]OC(NNCCO)C1 + [H] (hydrogen atom)      4.203
C-O   [CH2]CNNC1CC(NC(C)=O)CCO1 + [OH] (hydroxyl radical)  4.176
C-N   CC([NH])=O + OCCNNC1C[CH]CCO1                        4.169
C-N   C[C]=O (acetyl radical) + [NH]C1CCOC(NNCCO)C1        4.125
C-H   CC(=O)N[C]1CCOC(NNCCO)C1 + [H] (hydrogen atom)       4.119
C-H   CC(=O)NC1CCOC(NNC[CH]O)C1 + [H] (hydrogen atom)      4.114
C-H   CC(=O)NC1CCO[C](NNCCO)C1 + [H] (hydrogen atom)       4.109
C-H   CC(=O)NC1CCOC(NN[CH]CO)C1 + [H] (hydrogen atom)      4.006
C-C   [CH3] (methyl radical) + O=[C]NC1CCOC(NNCCO)C1       3.840
N-H   CC(=O)NC1CCOC(N[N]CCO)C1 + [H] (hydrogen atom)       3.526
C-C   [CH2]NNC1CC(NC(C)=O)CCO1 + [CH2]O                    3.514
N-H   CC(=O)NC1CCOC([N]NCCO)C1 + [H] (hydrogen atom)       3.463
C-N   CC(=O)NC1CCOC(N[NH])C1 + [CH2]CO                     3.036
C-N   CC(=O)NC1C[CH]OCC1 + [NH]NCCO                        2.912
N-N   CC(=O)NC1CCOC([NH])C1 + [NH]CCO                      2.797

## CC(=O)NC1CCSC1

bond  radicals formed                           bond dissociation enthalpy (eV)
N-H   CC(=O)[N]C1CCSC1 + [H] (hydrogen atom)    4.714
C-H   CC(=O)NC1[CH]CSC1 + [H] (hydrogen atom)   4.318
C-H   [CH2]C(=O)NC1CCSC1 + [H] (hydrogen atom)  4.268
C-N   C[C]=O (acetyl radical) + [NH]C1CCSC1     4.235
C-N   CC([NH])=O + [CH]1CCSC1                   4.162
C-H   CC(=O)N[C]1CCSC1 + [H] (hydrogen atom)    4.133
C-H   CC(=O)NC1C[CH]SC1 + [H] (hydrogen atom)   3.975
C-H   CC(=O)NC1[CH]SCC1 + [H] (hydrogen atom)   3.961
C-C   [CH3] (methyl radical) + O=[C]NC1CCSC1    3.839